Geometry, computed (isolated molecules, Å, at the energy minimum)

40
C10H20ClN6O2P
H -2.12 0.94 0.11
P -0.33 2.27 -1.90
C 1.27 -0.27 1.37
H -0.71 -2.23 -3.38
H -2.83 -1.48 -1.63
C -2.33 -1.83 0.43
H -3.07 -2.63 0.57
H -2.71 1.04 -1.53
C -0.70 3.19 -0.34
N 2.02 -0.85 0.42
H -1.35 -0.08 -3.32
C 2.85 -1.08 3.20
C -2.11 0.42 -0.85
H 3.70 -0.67 2.65
C 1.63 -0.27 2.82
H 0.55 -2.04 -2.37
H -3.87 -0.68 -0.47
N 0.17 0.30 0.88
H 1.96 1.60 -2.41
O -1.06 -2.39 0.19
H -2.27 -1.27 1.36
C -0.49 -0.32 -2.71
O 0.97 0.34 3.62
H -0.93 -2.42 -0.77
H 0.39 0.07 -3.24
H -0.53 2.59 0.56
N 1.39 -0.65 -0.71
N 3.14 -1.12 4.61
H 1.84 2.11 -0.71
H -0.05 4.06 -0.31
Cl -2.38 3.79 -0.29
N -0.41 -1.78 -2.53
C -2.83 -0.92 -0.69
N 0.28 0.02 -0.40
C -0.68 0.47 -1.40
H 1.84 3.32 -2.01
H 2.73 -2.10 2.81
H 3.15 -0.18 4.98
H 2.38 -1.59 5.10
C 1.50 2.32 -1.73

Structure: C[P@](CCl)[C@](CN)(CCCO)n1nnc(C(=O)CN)n1

33
C9H17F2N3O2
C -0.61 1.15 -0.09
H 2.41 -1.52 -2.13
H -1.80 -0.95 1.24
H 1.44 0.47 -3.00
C -0.10 -0.25 0.08
C -0.08 0.74 2.11
H -1.17 -3.42 0.83
H -1.99 0.28 -1.63
H -0.97 1.60 -2.27
N -1.14 1.44 1.23
H 3.43 -0.34 -1.70
N 0.78 -0.11 1.26
C -1.32 2.79 1.53
N 2.50 -0.71 -1.54
H 1.60 0.41 0.99
H 1.73 1.22 -1.43
H 0.27 1.79 -0.24
H 1.35 -2.35 0.20
H 0.52 1.48 2.64
C -0.47 -2.59 0.86
C 1.49 0.28 -1.92
H -0.62 0.13 2.83
C 0.13 -0.24 -1.48
H 0.15 -2.17 -1.60
H -0.09 -2.49 1.88
O -0.13 -1.43 -2.18
C -1.05 0.80 -1.54
C -1.16 -1.30 0.43
F -1.73 2.93 2.81
H -1.80 -1.49 -0.43
H -2.04 3.26 0.86
F -0.16 3.54 1.44
O 0.61 -2.94 -0.01

Structure: NC[C@]1(O)C[C@H]2N(C(F)F)CN[C@@]21CCO

33
C9H17F2N3O2
C -0.21 -2.67 0.51
O -1.06 0.94 -1.90
H -1.75 1.28 2.54
N 0.31 1.22 1.86
H 1.47 -1.40 0.10
H -0.46 1.93 0.06
C 0.28 1.20 0.40
H 2.09 0.45 -0.68
N -1.55 -0.10 0.94
C -0.02 0.14 -1.37
C -1.02 0.55 2.17
F -0.45 3.42 2.02
C -0.31 -0.15 0.14
C 1.19 1.03 -0.83
H 0.51 -0.98 -4.41
F 1.67 2.98 2.17
H 0.34 2.42 3.55
H -0.87 0.98 -2.85
H -0.84 -0.21 2.93
H 1.10 -1.59 -2.01
H -1.78 -2.00 1.36
H 1.50 0.07 -3.66
C 0.46 2.48 2.47
C 0.29 -0.96 -2.37
H 0.78 -1.19 1.69
O -1.26 -2.81 1.44
H 0.49 -3.49 0.70
H 1.40 1.93 -1.40
N 0.57 -0.32 -3.66
H -0.60 -1.58 -2.49
C 0.52 -1.34 0.64
H -0.59 -2.80 -0.51
H -2.18 0.55 0.47

Structure: NC[C@]1(O)C[C@@H]2N(C(F)F)CN[C@]21CCO